Bond strengths, calculated (isolated molecules, 298.15 K, machine-learned potential, ±0.03 eV):

CCCNC(=O)c1cccc(C)c1:

bond: radicals formed; bond dissociation enthalpy (eV)
- C-C: [CH3] + [CH2]CNC(=O)c1cccc(C)c1; 3.924
- C-C: [CH2]C + [CH2]NC(=O)c1cccc(C)c1; 3.574
- C-N: [CH2]CC + Cc1cccc(C([NH])=O)c1; 4.103
- C-N: CCC[NH] + Cc1cccc([C]=O)c1; 4.165
- C-C: CCCN[C]=O + Cc1c[c]ccc1; 4.378
- C-C: CCCNC(=O)c1c[c]ccc1 + [CH3]; 4.486
- C-H: [CH2]CCNC(=O)c1cccc(C)c1 + [H]; 4.401
- C-H: C[CH]CNC(=O)c1cccc(C)c1 + [H]; 4.311
- C-H: CC[CH]NC(=O)c1cccc(C)c1 + [H]; 4.031
- N-H: CCC[N]C(=O)c1cccc(C)c1 + [H]; 4.600
- C-H: CCCNC(=O)c1[c]ccc(C)c1 + [H]; 4.810
- C-H: CCCNC(=O)c1c[c]cc(C)c1 + [H]; 4.884
- C-H: CCCNC(=O)c1cc[c]c(C)c1 + [H]; 4.887
- C-H: [CH2]c1cccc(C(=O)NCCC)c1 + [H]; 3.897
- C-H: CCCNC(=O)c1[c]c(C)ccc1 + [H]; 4.795

CCCNC(=O)c1cccc(C2CC2)c1:

- C-C: [CH3] + [CH2]CNC(=O)c1cccc(C2CC2)c1; 3.915
- C-C: [CH2]C + [CH2]NC(=O)c1cccc(C2CC2)c1; 3.570
- C-N: [CH2]CC + [NH]C(=O)c1cccc(C2CC2)c1; 4.111
- C-N: CCC[NH] + O=[C]c1cccc(C2CC2)c1; 4.170
- C-C: CCCN[C]=O + [c]1cccc(C2CC2)c1; 4.390
- C-C: CCCNC(=O)c1c[c]ccc1 + [CH]1CC1; 4.905
- C-H: [CH2]CCNC(=O)c1cccc(C2CC2)c1 + [H]; 4.391
- C-H: C[CH]CNC(=O)c1cccc(C2CC2)c1 + [H]; 4.318
- C-H: CC[CH]NC(=O)c1cccc(C2CC2)c1 + [H]; 4.034
- N-H: CCC[N]C(=O)c1cccc(C2CC2)c1 + [H]; 4.599
- C-H: CCCNC(=O)c1[c]ccc(C2CC2)c1 + [H]; 4.814
- C-H: CCCNC(=O)c1c[c]cc(C2CC2)c1 + [H]; 4.883
- C-H: CCCNC(=O)c1cc[c]c(C2CC2)c1 + [H]; 4.897
- C-H: CCCNC(=O)c1cccc([C]2CC2)c1 + [H]; 4.253
- C-H: CCCNC(=O)c1cccc(C2[CH]C2)c1 + [H]; 4.693
- C-H: CCCNC(=O)c1[c]c(C2CC2)ccc1 + [H]; 4.818